Enthalpies of homolysis, calculated (isolated molecules, 298.15 K, ±0.5 kcal/mol)

NC(F)C(=O)NCCO:

| bond | radicals formed | enthalpy of homolysis (kcal/mol) |
| --- | --- | --- |
| C-N | amino radical, [NH2] + O=C([CH]F)NCCO | 88.3 |
| C-F | N[CH]C(=O)NCCO + fluorine atom, [F] | 104.1 |
| C-C | N[CH]F + O=[C]NCCO | 86.5 |
| C-N | NC(F)[C]=O + [NH]CCO | 99.0 |
| C-N | [NH]C(=O)C(N)F + [CH2]CO | 99.7 |
| C-C | [CH2]NC(=O)C(N)F + [CH2]O | 82.0 |
| C-O | [CH2]CNC(=O)C(N)F + hydroxyl radical, [OH] | 96.3 |
| N-H | [NH]C(F)C(=O)NCCO + hydrogen atom, [H] | 102.2 |
| C-H | N[C](F)C(=O)NCCO + hydrogen atom, [H] | 87.8 |
| N-H | NC(F)C(=O)[N]CCO + hydrogen atom, [H] | 110.6 |
| C-H | NC(F)C(=O)N[CH]CO + hydrogen atom, [H] | 94.4 |
| C-H | NC(F)C(=O)NC[CH]O + hydrogen atom, [H] | 93.0 |
| O-H | NC(F)C(=O)NCC[O] + hydrogen atom, [H] | 106.2 |

NC(F)C(=O)NCCl:

| bond | radicals formed | enthalpy of homolysis (kcal/mol) |
| --- | --- | --- |
| C-N | amino radical, [NH2] + O=C([CH]F)NCCl | 87.9 |
| C-F | N[CH]C(=O)NCCl + fluorine atom, [F] | 99.7 |
| C-C | N[CH]F + O=[C]NCCl | 86.6 |
| C-N | NC(F)[C]=O + [NH]CCl | 97.7 |
| C-N | [NH]C(=O)C(N)F + [CH2]Cl | 95.9 |
| C-Cl | [CH2]NC(=O)C(N)F + chlorine atom, [Cl] | 77.5 |
| N-H | [NH]C(F)C(=O)NCCl + hydrogen atom, [H] | 102.3 |
| C-H | N[C](F)C(=O)NCCl + hydrogen atom, [H] | 87.0 |
| N-H | NC(F)C(=O)[N]CCl + hydrogen atom, [H] | 111.1 |
| C-H | NC(F)C(=O)N[CH]Cl + hydrogen atom, [H] | 94.7 |